Calculated forces (±0.009 eV/Å), one bond to hydrogen stretched or pressed. Atoms in the order of the SMILES, hydrogens last

molecule,bond,relaxed length (Å),length (Å),"force on H, away from its neighbour (eV/Å)",energy above the relaxed shape (eV)
C[C@@H](O)[C@H](O)C=O,C1–H9,1.090,1.003,3.693,0.147